**Bond lengths and angles, computed (gas phase, atoms numbered as in the SMILES, hydrogens last)**

**C=C/C=C(\C(=O)CC(=O)O)c1ccco1**

| bond | length (Å) |
| --- | --- |
| C1=C2 | 1.342 |
| C2-C3 | 1.446 |
| C3=C4 | 1.357 |
| C4-C5 | 1.486 |
| C5=O6 | 1.221 |
| C5-C7 | 1.516 |
| C7-C8 | 1.524 |
| C8=O9 | 1.199 |
| C8-O10 | 1.336 |
| C4-C11 | 1.452 |
| C11:C12 | 1.366 |
| C12:C13 | 1.428 |
| C13:C14 | 1.354 |
| C14:O15 | 1.359 |
| O15:C11 | 1.364 |

| angle | value (degrees) |
| --- | --- |
| C1-C2-C3 | 121.1 |
| C2-C3-C4 | 127.3 |
| C3-C4-C5 | 121.0 |
| C3-C4-C11 | 121.3 |
| C5-C4-C11 | 117.7 |
| C4-C5-O6 | 122.0 |
| C4-C5-C7 | 119.0 |
| O6-C5-C7 | 119.0 |
| C5-C7-C8 | 113.0 |
| C7-C8-O9 | 122.3 |
| C7-C8-O10 | 115.5 |
| O9-C8-O10 | 122.2 |
| C4-C11-C12 | 133.2 |
| C4-C11-O15 | 117.0 |

**N#CN1CCCC[C@@H]1Cl**

| bond | length (Å) |
| --- | --- |
| N1#C2 | 1.161 |
| C2-N3 | 1.344 |
| N3-C4 | 1.474 |
| C4-C5 | 1.517 |
| C5-C6 | 1.524 |
| C6-C7 | 1.523 |
| C7-C8 | 1.516 |
| C8-Cl9 | 1.826 |
| C8-N3 | 1.435 |

| angle | value (degrees) |
| --- | --- |
| N1-C2-N3 | 177.6 |
| C2-N3-C4 | 115.8 |
| C2-N3-C8 | 116.0 |
| C4-N3-C8 | 116.6 |
| N3-C4-C5 | 109.4 |
| C4-C5-C6 | 110.6 |
| C5-C6-C7 | 110.3 |
| C6-C7-C8 | 111.9 |
| C7-C8-Cl9 | 109.4 |
| C7-C8-N3 | 110.6 |
| Cl9-C8-N3 | 111.4 |

**C=CO[C@@H](/C=C\N(C)C)CN**

| bond | length (Å) |
| --- | --- |
| C1=C2 | 1.335 |
| C2-O3 | 1.352 |
| O3-C4 | 1.434 |
| C4-C5 | 1.494 |
| C5=C6 | 1.347 |
| C6-N7 | 1.381 |
| N7-C8 | 1.447 |
| N7-C9 | 1.450 |
| C4-C10 | 1.526 |
| C10-N11 | 1.460 |

| angle | value (degrees) |
| --- | --- |
| C1-C2-O3 | 129.0 |
| C2-O3-C4 | 117.2 |
| O3-C4-C5 | 105.9 |
| O3-C4-C10 | 108.9 |
| C5-C4-C10 | 111.3 |
| C4-C5-C6 | 131.9 |
| C5-C6-N7 | 132.9 |
| C6-N7-C8 | 120.5 |
| C6-N7-C9 | 115.0 |
| C8-N7-C9 | 113.4 |
| C4-C10-N11 | 109.0 |

**CC(C)(C)COC(=O)C[N+](=O)[O-]**

| bond | length (Å) |
| --- | --- |
| C1-C2 | 1.527 |
| C2-C3 | 1.527 |
| C2-C4 | 1.527 |
| C2-C5 | 1.518 |
| C5-O6 | 1.445 |
| O6-C7 | 1.323 |
| C7=O8 | 1.201 |
| C7-C9 | 1.517 |
| C9-N10 | 1.487 |
| N10=O11 | 1.220 |
| N10-O12 | 1.220 |

| angle | value (degrees) |
| --- | --- |
| C1-C2-C3 | 110.1 |
| C1-C2-C4 | 109.9 |
| C1-C2-C5 | 110.1 |
| C3-C2-C4 | 109.9 |
| C3-C2-C5 | 110.0 |
| C4-C2-C5 | 106.8 |
| C2-C5-O6 | 108.2 |
| C5-O6-C7 | 115.8 |
| O6-C7-O8 | 126.3 |
| O6-C7-C9 | 112.3 |
| O8-C7-C9 | 121.3 |
| C7-C9-N10 | 112.0 |
| C9-N10-O11 | 117.1 |
| C9-N10-O12 | 117.0 |

**CN(c1nnc2scnc2n1)c1snc2cncnc12**

| bond | length (Å) |
| --- | --- |
| C1-N2 | 1.466 |
| N2-C3 | 1.369 |
| C3:N4 | 1.349 |
| N4:N5 | 1.321 |
| N5:C6 | 1.318 |
| C6:S7 | 1.730 |
| S7:C8 | 1.740 |
| C8:N9 | 1.296 |
| N9:C10 | 1.378 |
| C10:N11 | 1.316 |
| N2-C12 | 1.387 |
| C12:S13 | 1.725 |
| S13:N14 | 1.632 |
| N14:C15 | 1.329 |
| C15:C16 | 1.422 |
| C16:N17 | 1.305 |
| N17:C18 | 1.374 |
| C18:N19 | 1.305 |
| N19:C20 | 1.368 |
| N11:C3 | 1.342 |
| C20:C12 | 1.407 |
| C10:C6 | 1.415 |
| C20:C15 | 1.420 |

| angle | value (degrees) |
| --- | --- |
| C1-N2-C3 | 119.5 |
| C1-N2-C12 | 119.3 |
| C3-N2-C12 | 121.3 |
| N2-C3-N4 | 114.9 |
| N2-C3-N11 | 118.5 |
| N4-C3-N11 | 126.6 |
| C3-N4-N5 | 119.9 |
| N4-N5-C6 | 116.3 |
| N5-C6-S7 | 126.9 |
| N5-C6-C10 | 122.9 |
| S7-C6-C10 | 110.3 |
| C6-S7-C8 | 87.2 |
| S7-C8-N9 | 118.9 |
| C8-N9-C10 | 108.7 |

**S[C@@H]1C[C@@H]2CCCC[C@@H]2[C@@H]1/C=C/c1ccccn1**

| bond | length (Å) |
| --- | --- |
| S1-C2 | 1.820 |
| C2-C3 | 1.543 |
| C3-C4 | 1.533 |
| C4-C5 | 1.526 |
| C5-C6 | 1.526 |
| C6-C7 | 1.524 |
| C7-C8 | 1.525 |
| C8-C9 | 1.529 |
| C9-C10 | 1.540 |
| C10-C11 | 1.490 |
| C11=C12 | 1.338 |
| C12-C13 | 1.468 |
| C13:C14 | 1.397 |
| C14:C15 | 1.387 |
| C15:C16 | 1.387 |
| C16:C17 | 1.392 |
| C17:N18 | 1.330 |
| C10-C2 | 1.562 |
| N18:C13 | 1.343 |
| C9-C4 | 1.535 |

| angle | value (degrees) |
| --- | --- |
| S1-C2-C3 | 107.7 |
| S1-C2-C10 | 116.8 |
| C3-C2-C10 | 105.6 |
| C2-C3-C4 | 105.4 |
| C3-C4-C5 | 115.1 |
| C3-C4-C9 | 103.3 |
| C5-C4-C9 | 114.1 |
| C4-C5-C6 | 112.7 |
| C5-C6-C7 | 110.7 |
| C6-C7-C8 | 110.8 |
| C7-C8-C9 | 111.1 |
| C8-C9-C10 | 113.9 |
| C8-C9-C4 | 112.0 |
| C10-C9-C4 | 101.9 |